Computed conformers (gas phase, atoms numbered as in the SMILES, hydrogens last, from a machine-learned potential, ±0.1 kcal/mol):

C=C[C@@H](C[C@H](C=C)C(C)(C)C)c1ccccc1:

conformer  shape                                                                                       ΔE (kcal/mol)
1          C1-C2-C3-C4 118°; C2-C3-C4-C5 -65°; C3-C4-C5-C6 -67°; C4-C5-C6-C7 118°; C4-C5-C8-C9 58°     0.00
2          C1-C2-C3-C4 116°; C2-C3-C4-C5 -66°; C3-C4-C5-C6 -70°; C4-C5-C6-C7 -20°; C4-C5-C8-C9 176°    1.10
3          C1-C2-C3-C4 114°; C2-C3-C4-C5 -177°; C3-C4-C5-C6 -125°; C4-C5-C6-C7 114°; C4-C5-C8-C9 -55°  1.66
4          C1-C2-C3-C4 -4°; C2-C3-C4-C5 -176°; C3-C4-C5-C6 -89°; C4-C5-C6-C7 127°; C4-C5-C8-C9 -65°    1.70
5          C1-C2-C3-C4 115°; C2-C3-C4-C5 -167°; C3-C4-C5-C6 -74°; C4-C5-C6-C7 125°; C4-C5-C8-C9 -64°   2.16

C=C[C@H](C[C@H](C=C)C(C)(C)C)c1ccccc1:

conformer  shape                                                                                      ΔE (kcal/mol)
1          C1-C2-C3-C4 2°; C2-C3-C4-C5 177°; C3-C4-C5-C6 -66°; C4-C5-C6-C7 121°; C4-C5-C8-C9 180°     0.00
2          C1-C2-C3-C4 -114°; C2-C3-C4-C5 179°; C3-C4-C5-C6 -66°; C4-C5-C6-C7 117°; C4-C5-C8-C9 179°  0.07
3          C1-C2-C3-C4 2°; C2-C3-C4-C5 177°; C3-C4-C5-C6 -68°; C4-C5-C6-C7 -22°; C4-C5-C8-C9 -66°     1.19
4          C1-C2-C3-C4 -115°; C2-C3-C4-C5 178°; C3-C4-C5-C6 -68°; C4-C5-C6-C7 -22°; C4-C5-C8-C9 -65°  1.38
5          C1-C2-C3-C4 7°; C2-C3-C4-C5 70°; C3-C4-C5-C6 -136°; C4-C5-C6-C7 124°; C4-C5-C8-C9 -172°    2.62